## Conformers of CC[C@@H]1O[C@@H]1[SiH3] (calculated, isolated molecules, atoms numbered as in the SMILES, hydrogens last, ±0.1 kcal/mol)

conformer: shape; relative energy (kcal/mol)
1: C1-C2-C3-O4 -75°; 0.00
2: C1-C2-C3-O4 158°; 0.03